# Isomers, calculated (isolated molecules, 298.15 K)

## C12H8N2 (±0.6 kcal/mol)

isomer: ΔH relative to the lowest isomer listed (kcal/mol)
c1ccc2c(c1)ccc1nccnc12: 0.0
c1ccc2c(c1)cnc1ccncc12: 0.7
c1ccc2nc3ccccc3nc2c1: 4.7
c1ccc2nc3ncccc3cc2c1: 5.3
N#Cc1ccnc(-c2ccccc2)c1: 14.3
N#Cc1cccc(-c2ccccc2)n1: 14.5
N#Cc1cccnc1-c1ccccc1: 15.0
N#Cc1cnccc1-c1ccccc1: 15.3
C=Cc1ccc2ccc(C#N)nc2c1: 22.6
C(#Cc1ccccn1)c1ccccn1: 52.4
C#Cc1cnc(-c2ccccc2)cn1: 54.0
C#C[C@@H](C#N)Cc1ccc(C#N)cc1: 62.3

## C12H12F2O (±0.2 kcal/mol)

O=C1[C@@H](c2ccccc2)CC[C@@H]1C(F)F: 0.0
O=C1[C@H](C(F)F)CC[C@@H]1c1ccccc1: 0.0

## C6H9NO (±0.4 kcal/mol)

C=C/C=C(/C=O)CN: 0.0
C=CN1C[C@@H]1C(C)=O: 13.9
NCC1=C[C@@H](C=O)C1: 14.1

## C15H18O2 (±0.3 kcal/mol)

C=C(C)C(=C)CO/C=C\c1ccc(OC)cc1: 0.0
C=C(C)C(=C)CO/C=C/c1ccc(OC)cc1: 0.3

## C10H12N2OS (±0.2 kcal/mol)

OCCc1ncc2c(n1)S[C@@H]1CC[C@H]21: 0.0
OCCc1ncc2c(n1)S[C@@H]1CC[C@@H]21: 21.7

## C9H7N3O (±0.6 kcal/mol)

c1ccc(Oc2ccnnc2)nc1: 0.0
O/N=C/c1cncc2cnccc12: 2.9

## C11H10F4O3 (±0.8 kcal/mol)

CC(=O)O[C@@H](Cc1ccc(F)cc1)OC(F)(F)F: 0.0
CC(=O)O[C@@H](COC(F)(F)F)c1ccc(F)cc1: 4.5
O=C(OCCF)OCc1ccc(C(F)(F)F)cc1: 7.6
O=C(Cc1ccc(F)cc1)C[C@@H](O)OC(F)(F)F: 8.6

## C12H14ClF3N2O3 (±0.3 kcal/mol)

COC[C@@](C)(c1cnccc1/C=N/O)[C@@H](Cl)OC(F)(F)F: 0.0
COC[C@@](C)(c1cnccc1/C=N/O)[C@H](Cl)OC(F)(F)F: 0.3
COC[C@@](C)(c1cnccc1/C=N\O)[C@H](Cl)OC(F)(F)F: 1.3
COC[C@@](C)(c1cnccc1/C=N\O)[C@@H](Cl)OC(F)(F)F: 1.7